# Geometry, computed (isolated molecules, Å, at the energy minimum)

## CS(=O)(=O)[C@@H]1C(=O)N[C@@H]1c1ccc(Cl)cc1, C10H10ClNO3S

26
C10H10ClNO3S
O 1.1072 1.8050 1.2708
C -1.1071 3.1935 1.2380
H -1.3659 -1.8311 0.0067
N -1.4910 -0.0016 -1.7810
C -1.8724 1.2110 -1.2931
C 2.4814 -2.0903 0.2693
C -0.4398 1.4960 -0.7994
H -0.3367 -3.6495 1.3342
H -0.5393 3.9933 0.7710
O -2.9088 1.8163 -1.2744
C -0.0714 0.1131 -1.4366
O -1.0568 0.6222 1.5826
H -2.1126 3.1214 0.8292
C 1.6626 -3.0080 0.9144
H 2.5289 -0.3687 -0.9966
C 1.8972 -1.0890 -0.4932
C -0.2902 -1.9159 0.0596
H -1.1334 3.3247 2.3176
H 0.0393 2.3559 -1.2623
C 0.5115 -0.9920 -0.6022
Cl 2.3798 -4.2695 1.8569
S -0.2848 1.6583 0.9653
H 0.5570 0.2722 -2.3140
H 3.5541 -2.1640 0.3641
H -1.9896 -0.6721 -2.3430
C 0.2807 -2.9313 0.8162

Rotational constants (GHz): 0.906, 0.252, 0.227

## CCC(=O)OCC(C)C, C7H14O2

23
C7H14O2
O 0.8495 0.0944 -0.6210
O 0.9016 0.3919 1.6098
C 1.5613 2.1949 0.1500
C 1.0727 0.8130 0.4940
H 0.6441 -1.7792 -1.3227
H -2.9448 -0.6979 -1.2549
C 0.3653 -1.2438 -0.4156
C 1.8451 3.0353 1.3807
H 0.9508 3.1479 1.9891
H 2.1937 4.0241 1.0895
H -1.3684 -0.6920 0.6709
H -1.6598 -1.2754 -2.3158
H -2.6391 -2.7870 0.1912
H 0.8054 2.6577 -0.4863
H 2.4488 2.0833 -0.4740
H -1.3184 -3.3536 -0.8269
H -1.0669 -3.1388 0.9083
H -1.5567 0.3348 -1.6034
H 0.8796 -1.6785 0.4395
H 2.6064 2.5685 2.0012
C -1.1390 -1.2833 -0.2181
C -1.8675 -0.6915 -1.4168
C -1.5637 -2.7247 0.0313

Rotational constants (GHz): 3.684, 0.763, 0.717

## C=CN1CCN(CO)CC1, C7H14N2O

24
C7H14N2O
C -0.0994 -0.6603 1.3173
H -2.7508 -2.3055 1.6219
H 2.0130 -0.3398 1.0419
H 3.2670 0.0794 -0.9142
H -0.9722 -2.3521 -0.5247
N 0.9183 1.1439 0.0633
H -0.1502 -0.0201 2.1989
H 1.5500 2.6139 -1.2468
C 1.0880 -0.2402 0.4707
H 1.1812 -0.8927 -0.4097
C -1.3658 0.4502 -0.4487
H 3.5912 1.5687 -1.9602
H -0.8044 1.9618 0.9607
H -2.3862 0.7995 -0.6136
C -1.7738 -1.8584 0.0399
C -0.4681 1.5914 -0.0103
H -0.5321 2.4136 -0.7200
H 0.0268 -1.6820 1.6700
N -1.3748 -0.5844 0.5891
O -2.1261 -2.7644 1.0540
H -0.9840 0.0664 -1.4064
C 1.8131 1.6360 -0.8627
H -2.6096 -1.6718 -0.6407
C 2.9487 1.0469 -1.2699

Rotational constants (GHz): 3.023, 0.751, 0.684

## COC(=O)c1nc(CN)cs1, C6H8N2O2S

19
C6H8N2O2S
H 4.2140 -0.0779 1.0046
N -0.3008 0.3117 -0.1035
S -0.8819 -0.6697 2.1967
C 3.7749 -0.6448 0.1883
H -3.1521 0.0309 1.6108
C -1.6492 0.4863 0.0704
C -2.4359 1.1465 -1.0241
O 2.0671 -1.1463 2.1208
C -2.1347 0.0085 1.2582
O 2.3851 -0.3200 0.0514
H 4.2260 -0.3715 -0.7577
H -3.4870 1.1862 -0.7412
C 1.6486 -0.6319 1.1121
H -1.3397 0.4566 -2.5820
H 3.8954 -1.7067 0.3831
C 0.2195 -0.2806 0.9336
H -2.6393 -0.4555 -2.2655
N -2.3186 0.5024 -2.3273
H -2.0917 2.1757 -1.1286

Rotational constants (GHz): 1.605, 0.625, 0.462

## N[C@@H]1CC[C@@]2(C(F)(F)NO)CCCN[C@H]2C1, C10H19F2N3O

35
C10H19F2N3O
C -0.1887 -1.6195 -1.1031
C -0.7006 -2.6324 -0.0826
H 1.3554 0.1054 -2.0029
H -2.4103 -0.4529 0.8287
H 0.3673 2.5538 -0.4835
N 2.0719 2.5183 1.2786
H -0.3172 1.0462 1.1014
H -0.0193 1.0628 -2.4884
H 2.8221 2.3608 1.9396
C 0.5489 0.7344 -1.6205
H -1.7879 -2.6317 -0.0600
C 1.5950 0.1676 0.8447
H 0.9228 -2.4498 1.3207
C -0.3520 -0.1379 -0.7033
O -4.0143 0.2473 -0.1669
C 0.0704 0.0810 0.7687
C 1.1585 1.9306 -0.8998
H -0.2964 -0.7242 2.5942
C -1.8042 0.3153 -0.9142
N -0.5447 -0.9290 1.6351
H -3.8597 1.1764 0.0455
H 2.0545 -0.6741 0.3241
H 2.2314 3.4307 0.8696
H -0.6000 -2.9634 2.0476
H 3.0871 1.3264 -0.1720
C 2.0829 1.4879 0.2378
H 1.7122 2.5469 -1.6096
F -2.1532 0.2049 -2.2207
C -0.1654 -2.3016 1.2994
F -1.8840 1.6861 -0.6727
H -0.3716 -3.6307 -0.3751
H 0.8807 -1.7932 -1.2445
N -2.7465 -0.3776 -0.1300
H 1.9134 0.1107 1.8884
H -0.6584 -1.7753 -2.0747

Rotational constants (GHz): 0.726, 0.481, 0.386

## N[C@@H]1CC[C@]2(C(F)(F)NO)CCCN[C@@H]2C1, C10H19F2N3O

35
C10H19F2N3O
H -0.0712 0.7187 -3.7582
C -0.5673 -1.1511 -1.9394
C -0.1344 -1.6807 1.1984
H -1.9612 2.1126 0.2977
C 0.7419 -0.4523 -2.2892
H -1.6438 0.4542 -1.0254
H 0.2671 1.9071 -1.0642
O 0.9454 -2.8752 2.8737
C 0.9212 0.4035 0.1290
H 1.5963 0.3799 0.9925
H 0.4510 -2.8521 3.6959
N 0.7200 -1.5722 2.3420
H 1.2993 1.3326 -3.1343
H 1.9821 -1.2554 -0.7533
H -2.1703 0.0691 1.6912
C -1.2714 -0.5278 -0.7340
H -2.1446 -1.1235 -0.4639
F 0.3624 -2.6047 0.3179
H -0.6725 0.4586 2.5132
H -0.0086 3.6035 0.5589
H 2.4952 0.3334 -1.3079
C 0.0574 2.5600 0.8663
H -0.3671 -2.2046 -1.7625
C -1.3172 1.9874 1.1711
C -0.4018 -0.3232 0.5206
N 0.4394 0.8540 -2.8946
C -1.1869 0.5197 1.5525
C 1.6224 -0.2710 -1.0515
H 0.6737 2.5279 1.7709
H -1.2370 -1.0978 -2.8018
F -1.3061 -2.2172 1.6256
H -1.7885 2.5303 1.9928
H 1.6351 -1.2699 2.0331
N 0.7481 1.8195 -0.1754
H 1.2919 -1.0936 -2.9877

Rotational constants (GHz): 0.748, 0.484, 0.386